Conformers of FC(F)(F)O[C@@]1(Cl)CCCO[C@H]1Oc1ncncn1, computed (isolated molecules, atoms numbered as in the SMILES, hydrogens last, ±0.4 kJ/mol)

conformer: shape, relative energy (kJ/mol)
- 1: F1-C2-O5-C6 158°; C2-O5-C6-Cl7 54°; O11-C12-O13-C14 -82°; C12-O13-C14-N15 -8°; O5 on C6 equatorial; Cl7 on C6 axial; O13 on C12 axial, 0.0
- 2: F1-C2-O5-C6 43°; C2-O5-C6-Cl7 -78°; O11-C12-O13-C14 -82°; C12-O13-C14-N15 -3°; O5 on C6 axial; Cl7 on C6 equatorial; O13 on C12 equatorial, 10.6
- 3: F1-C2-O5-C6 -45°; C2-O5-C6-Cl7 73°; O11-C12-O13-C14 -79°; C12-O13-C14-N15 175°; O5 on C6 axial; Cl7 on C6 equatorial; O13 on C12 equatorial, 15.4
- 4: F1-C2-O5-C6 -165°; C2-O5-C6-Cl7 76°; O11-C12-O13-C14 -82°; C12-O13-C14-N15 175°, 24.5